Bond dissociation enthalpy by substituent (calculated, gas phase, 298.15 K, ±0.5 kcal/mol):

{"substituent": "methoxymethyl", "molecule": "COCCC(O)CO", "product": "COCC[CH]CO + [OH]", "bond_dissociation_enthalpy_kcal_per_mol": 97.2}
{"substituent": "chloro", "molecule": "OCC(O)CCl", "product": "OC[CH]CCl + [OH]", "bond_dissociation_enthalpy_kcal_per_mol": 97.4}
{"substituent": "methyl", "molecule": "CCC(O)CO", "product": "CC[CH]CO + [OH]", "bond_dissociation_enthalpy_kcal_per_mol": 97.8}
{"substituent": "chloromethyl", "molecule": "OCC(O)CCCl", "product": "OC[CH]CCCl + [OH]", "bond_dissociation_enthalpy_kcal_per_mol": 97.9}
{"substituent": "propargyl", "molecule": "C#CCCC(O)CO", "product": "C#CCC[CH]CO + [OH]", "bond_dissociation_enthalpy_kcal_per_mol": 98.1}